**Calculated conformers (isolated molecules, atoms numbered as in the SMILES, hydrogens last, machine-learned potential, ±0.4 kJ/mol)**

**O=C1O[C@@H](C(=O)O)C[C@@H]1Cc1ccccc1**

conformer: shape, energy above the lowest (kJ/mol)
1: O3-C4-C5-O6 30°; C4-C5-O7-H18 -176°; C8-C9-C10-C11 -50°; C9-C10-C11-C12 97°, 0.00
2: O3-C4-C5-O6 179°; C4-C5-O7-H18 -1°; C8-C9-C10-C11 -52°; C9-C10-C11-C12 96°, 0.84
3: O3-C4-C5-O6 29°; C4-C5-O7-H18 -176°; C8-C9-C10-C11 64°; C9-C10-C11-C12 77°, 1.61
4: O3-C4-C5-O6 17°; C4-C5-O7-H18 -178°; C8-C9-C10-C11 -52°; C9-C10-C11-C12 -80°, 3.23
5: O3-C4-C5-O6 91°; C4-C5-O7-H18 176°; C8-C9-C10-C11 -49°; C9-C10-C11-C12 -80°, 4.10

**CC(C)c1cc([C@@](O)(F)c2cncnc2)cc(C=O)c1Cl**

1: C1-C2-C4-C5 96°; C5-C6-C7-O8 50°; C6-C7-O8-H30 48°; C6-C7-C10-C11 106°; C16-C17-C18-O19 0°, 0.00
2: C1-C2-C4-C5 -27°; C5-C6-C7-O8 -164°; C6-C7-O8-H30 -172°; C6-C7-C10-C11 -108°; C16-C17-C18-O19 3°, 0.64
3: C1-C2-C4-C5 -97°; C5-C6-C7-O8 -159°; C6-C7-O8-H30 -171°; C6-C7-C10-C11 75°; C16-C17-C18-O19 4°, 0.87
4: C1-C2-C4-C5 29°; C5-C6-C7-O8 26°; C6-C7-O8-H30 -173°; C6-C7-C10-C11 73°; C16-C17-C18-O19 -1°, 1.41
5: C1-C2-C4-C5 67°; C5-C6-C7-O8 27°; C6-C7-O8-H30 -173°; C6-C7-C10-C11 -100°; C16-C17-C18-O19 -1°, 3.38

**C#C/C=C\Cc1ccc([N+](=O)[O-])cc1**

1: C3-C4-C5-C6 -110°; C4-C5-C6-C7 65°; C8-C9-N10-O11 179°, 0.00
2: C3-C4-C5-C6 107°; C4-C5-C6-C7 -71°; C8-C9-N10-O11 180°, 0.10

**O=CC[C@@H](O)[SiH3]**

1: O1-C2-C3-C4 -2°; C2-C3-C4-O5 61°; C3-C4-O5-H11 -66°; hydrogen bond O5-H···O1 2.16 Å, 0.00
2: O1-C2-C3-C4 -1°; C2-C3-C4-O5 -67°; C3-C4-O5-H11 73°, 5.52
3: O1-C2-C3-C4 11°; C2-C3-C4-O5 -176°; C3-C4-O5-H11 167°, 10.84
4: O1-C2-C3-C4 -6°; C2-C3-C4-O5 167°; C3-C4-O5-H11 -72°, 15.65

**C[Si](C)(C)c1nnc(C(F)(F)F)n1CS(N)(=O)=O**

1: C1-Si2-C5-N6 -76°; N7-C8-C9-F10 -115°; C8-N13-C14-S15 98°; N13-C14-S15-N16 -51°; C14-S15-N16-H30 119°, 0.00
2: C1-Si2-C5-N6 166°; N7-C8-C9-F10 -163°; C8-N13-C14-S15 91°; N13-C14-S15-N16 -60°; C14-S15-N16-H30 117°, 1.15
3: C1-Si2-C5-N6 -155°; N7-C8-C9-F10 115°; C8-N13-C14-S15 -98°; N13-C14-S15-N16 171°; C14-S15-N16-H30 -110°, 6.77
4: C1-Si2-C5-N6 85°; N7-C8-C9-F10 -3°; C8-N13-C14-S15 -93°; N13-C14-S15-N16 120°; C14-S15-N16-H30 130°, 9.36
5: C1-Si2-C5-N6 44°; N7-C8-C9-F10 5°; C8-N13-C14-S15 90°; N13-C14-S15-N16 62°; C14-S15-N16-H30 -115°, 11.79

**CO[C@@]12CC[C@@H]1NC[C@H]2C(=O)c1nccc2ccc(CCO)cc12**

1: C1-O2-C3-C4 -50°; C8-C9-C10-O11 22°; C9-C10-C12-N13 42°; C18-C19-C20-C21 -81°; C19-C20-C21-O22 -63°, 0.00
2: C1-O2-C3-C4 -54°; C8-C9-C10-O11 24°; C9-C10-C12-N13 45°; C18-C19-C20-C21 -70°; C19-C20-C21-O22 -65°, 0.47
3: C1-O2-C3-C4 -44°; C8-C9-C10-O11 -1°; C9-C10-C12-N13 45°; C18-C19-C20-C21 -85°; C19-C20-C21-O22 64°, 9.10
4: C1-O2-C3-C4 -51°; C8-C9-C10-O11 -3°; C9-C10-C12-N13 42°; C18-C19-C20-C21 -84°; C19-C20-C21-O22 176°, 10.60
5: C1-O2-C3-C4 -46°; C8-C9-C10-O11 -1°; C9-C10-C12-N13 42°; C18-C19-C20-C21 93°; C19-C20-C21-O22 69°, 11.95